# Effects of one substituent, calculated (isolated molecules, 298.15 K, from a machine-learned potential, ±0.02 eV)

## Bond dissociation enthalpy

| substituent | molecule | product | bond dissociation enthalpy (eV) |
| --- | --- | --- | --- |
| dihydroxyboryl | C#CCCC(=O)NCB(O)O | C#CC[CH]C(=O)NCB(O)O + [H] | 4.123 |
| H | C#CCCC(=O)NC | C#CC[CH]C(=O)NC + [H] | 4.127 |
| trifluoromethyl | C#CCCC(=O)NCC(F)(F)F | C#CC[CH]C(=O)NCC(F)(F)F + [H] | 4.137 |
| isopropyl | C#CCCC(=O)NCC(C)C | C#CC[CH]C(=O)NCC(C)C + [H] | 4.150 |
| amino | C#CCCC(=O)NCN | C#CC[CH]C(=O)NCN + [H] | 4.165 |
| 4-(trifluoromethyl)phenyl | C#CCCC(=O)NCc1ccc(C(F)(F)F)cc1 | C#CC[CH]C(=O)NCc1ccc(C(F)(F)F)cc1 + [H] | 4.173 |

| substituent | molecule | product | bond dissociation enthalpy (eV) |
| --- | --- | --- | --- |
| dimethylamino | Cc1ccc(N(C)C)s1 | Cc1[c]cc(N(C)C)s1 + [H] | 4.972 |
| amino | Cc1ccc(N)s1 | Cc1[c]cc(N)s1 + [H] | 4.978 |
| methylthio | CSc1ccc(C)s1 | CSc1c[c]c(C)s1 + [H] | 4.988 |
| cyclopropyl | Cc1ccc(C2CC2)s1 | Cc1[c]cc(C2CC2)s1 + [H] | 4.988 |
| aminomethyl | Cc1ccc(CN)s1 | Cc1[c]cc(CN)s1 + [H] | 4.989 |
| isopropyl | Cc1ccc(C(C)C)s1 | Cc1[c]cc(C(C)C)s1 + [H] | 4.989 |
| benzyl | Cc1ccc(Cc2ccccc2)s1 | Cc1[c]cc(Cc2ccccc2)s1 + [H] | 4.990 |
| bromo | Cc1ccc(Br)s1 | Cc1[c]cc(Br)s1 + [H] | 4.993 |
| mercapto | Cc1ccc(S)s1 | Cc1[c]cc(S)s1 + [H] | 4.993 |
| phenyl | Cc1ccc(-c2ccccc2)s1 | Cc1[c]cc(-c2ccccc2)s1 + [H] | 4.997 |
| chloro | Cc1ccc(Cl)s1 | Cc1[c]cc(Cl)s1 + [H] | 4.998 |
| H | Cc1cccs1 (2-methylthiophene) | Cc1[c]ccs1 + [H] | 5.000 |
| hydroxymethyl | Cc1ccc(CO)s1 | Cc1[c]cc(CO)s1 + [H] | 5.001 |
| carbamoyl | Cc1ccc(C(N)=O)s1 | Cc1[c]cc(C(N)=O)s1 + [H] | 5.004 |
| acetyl | CC(=O)c1ccc(C)s1 | CC(=O)c1c[c]c(C)s1 + [H] | 5.005 |
| ethynyl | C#Cc1ccc(C)s1 | C#Cc1c[c]c(C)s1 + [H] | 5.011 |
| methylsulfonyl | Cc1ccc(S(C)(=O)=O)s1 | Cc1[c]cc(S(C)(=O)=O)s1 + [H] | 5.021 |
| nitro | Cc1ccc([N+](=O)[O-])s1 | Cc1[c]cc([N+](=O)[O-])s1 + [H] | 5.028 |
| trifluoromethyl | Cc1ccc(C(F)(F)F)s1 | Cc1[c]cc(C(F)(F)F)s1 + [H] | 5.032 |
| cyano | Cc1ccc(C#N)s1 | Cc1[c]cc(C#N)s1 + [H] | 5.036 |

## Loss of hydrogen from the alcohol

| substituent | molecule | product | reaction enthalpy (eV) |
| --- | --- | --- | --- |
| dihydroxyboryl | OCC(CB(O)O)c1ccco1 | O=CC(CB(O)O)c1ccco1 + [H][H] | 0.787 |
| hydroxy | OCC(CO)c1ccco1 | O=CC(CO)c1ccco1 + [H][H] | 0.790 |
| 2-furyl | OCC(Cc1ccco1)c1ccco1 | O=CC(Cc1ccco1)c1ccco1 + [H][H] | 0.801 |
| H | CC(CO)c1ccco1 | CC(C=O)c1ccco1 + [H][H] | 0.810 |
| 4-nitrophenyl | O=[N+]([O-])c1ccc(CC(CO)c2ccco2)cc1 | O=CC(Cc1ccc([N+](=O)[O-])cc1)c1ccco1 + [H][H] | 0.824 |
| acetoxy | CC(=O)OCC(CO)c1ccco1 | CC(=O)OCC(C=O)c1ccco1 + [H][H] | 0.859 |
| methoxy | COCC(CO)c1ccco1 | COCC(C=O)c1ccco1 + [H][H] | 0.860 |